Geometry (computed, gas phase, Å, at the energy minimum)

**CP(C)N(C=O)C(=O)O, C4H8NO3P**

17
C4H8NO3P
O 1.2743 2.5165 -0.2632
H 0.6790 -1.7222 -1.7845
H -0.7558 -0.6843 -1.9935
H 1.9725 2.2818 0.3938
H 1.8937 -0.6504 1.7826
O 2.6227 1.2028 1.4320
P -0.2429 -1.1268 0.3652
C -1.9176 -0.4753 0.6656
C -0.3206 -1.4954 -1.4173
C 1.8189 0.3036 1.2539
H -2.5974 -1.3277 0.6323
O -0.5004 1.5133 -1.1353
H -2.2169 0.2643 -0.0711
C 0.4455 1.5005 -0.3995
N 0.7393 0.3448 0.3983
H -1.9669 -0.0502 1.6667
H -0.9274 -2.3952 -1.5262

Rotational constants (GHz): 2.082, 1.116, 0.897

**COCCC(=O)C=[N+]=[N-], C5H8N2O2**

17
C5H8N2O2
O -1.3136 0.4785 0.1509
C -1.3943 1.4039 -0.9114
H -1.6483 2.4004 -0.5401
H 1.8344 0.5991 1.3179
H 0.6088 -3.2084 -0.2072
H 1.2985 0.5059 -0.3647
O 1.3715 -1.7984 1.8964
C 1.0607 -1.2934 0.8315
C 1.0596 0.2111 0.6586
H -0.2055 1.8826 1.1810
C 0.6526 -2.1356 -0.2765
H -0.5839 0.3779 2.0331
N 0.2584 -1.6071 -1.4073
N -0.0749 -1.1398 -2.3811
H -0.4578 1.4692 -1.4737
C -0.2895 0.7972 1.0719
H -2.1767 1.0569 -1.5793

Rotational constants (GHz): 2.058, 1.525, 0.974